Conformers of CC(=O)[C@H]1C(=O)OC[C@H]1CC(=O)O (calculated, gas phase, atoms numbered as in the SMILES, hydrogens last, from a machine-learned potential, ±0.1 kcal/mol)

| conformer | shape | ΔE (kcal/mol) |
| --- | --- | --- |
| 1 | C1-C2-C4-C5 90°; C8-C9-C10-C11 172°; C9-C10-C11-O12 -17°; C10-C11-O13-H23 177° | 0.00 |
| 2 | C1-C2-C4-C5 85°; C8-C9-C10-C11 -68°; C9-C10-C11-O12 3°; C10-C11-O13-H23 -179° | 1.25 |
| 3 | C1-C2-C4-C5 90°; C8-C9-C10-C11 -176°; C9-C10-C11-O12 120°; C10-C11-O13-H23 -179° | 1.94 |
| 4 | C1-C2-C4-C5 45°; C8-C9-C10-C11 -70°; C9-C10-C11-O12 -5°; C10-C11-O13-H23 179° | 1.96 |
| 5 | C1-C2-C4-C5 -2°; C8-C9-C10-C11 58°; C9-C10-C11-O12 -2°; C10-C11-O13-H23 -179° | 3.43 |